Reaction energies, calculated (gas phase, 298.15 K, ±0.6 kcal/mol)

reaction	heat of reaction (kcal/mol)	Gibbs energy of reaction (kcal/mol)
CSC1(N)CC1S + ClCl ⇌ CSC1(N)CC1(S)Cl + Cl	-25.6	-24.9
CSC1(N)CC1S + OO ⇌ CS(=O)C1(N)CC1S + O	-53.0	-51.8
CSC1(N)CC1S + [H][H] ⇌ CSC(N)C(C)S	-35.5	-28.0
CSC1(N)CC1S + ClCl ⇌ CSC1(N)C(S)C1Cl + Cl	-26.4	-26.8
CSC1(N)NCOC1C + ClCl ⇌ CSC1(N)NC(Cl)OC1C + Cl	-34.4	-33.9
CSC1(N)NCOC1C + ClCl ⇌ CSC1(N)NCOC1CCl + Cl	-28.0	-27.2
CSC1(N)NCOC1C + OO ⇌ CC1OCNC1(N)S(C)=O + O	-52.1	-50.5
CSC1(NN)CC1 + [H][H] ⇌ CSC(C)(C)NN	-36.0	-27.9
CSC1(NN)CC1 + OO ⇌ CS(=O)C1(NN)CC1 + O	-50.8	-49.1
CSC1(NN)CC1 + ClCl ⇌ CSC1(NN)CC1Cl + Cl	-26.8	-26.1
CSC1(NN)CC1 + [H][H] ⇌ CCC(NN)SC	-32.4	-24.9
CSC1(NN)COCSC1P(C)C + ClCl ⇌ CSC1(NN)C(Cl)OCSC1P(C)C + Cl	-30.0	-28.7
CSC1(NN)COCSC1P(C)C + OO ⇌ CSC1(NN)COCS(=O)C1P(C)C + O	-51.0	-49.3
CSC1(NN)COCSC1P(C)C + OO ⇌ CP(C)C1SCOCC1(NN)S(C)=O + O	-47.1	-45.6
CSC1(NN)COCSC1P(C)C + ClCl ⇌ CSC1(NN)COCSC1(Cl)P(C)C + Cl	-26.6	-25.3
CSC1(OC(F)(F)F)CNSC1 + OO ⇌ CS(=O)C1(OC(F)(F)F)CNSC1 + O	-50.0	-48.3
CSC1(OC(F)(F)F)CNSC1 + ClCl ⇌ CSC1(OC(F)(F)F)CNSC1Cl + Cl	-26.0	-24.8
CSC1(OC(F)(F)F)CNSC1 + ClCl ⇌ FC(F)(F)OC1(SCCl)CNSC1 + Cl	-25.7	-24.5